Calculated positions (bohr) and forces (hartree/bohr, ±0.00018), a distorted molecule. Atoms in the order of the SMILES, hydrogens last

## C=C(C)[C@H](Cl)C[SiH3]

Energy above the relaxed shape: 0.0735 hartree

atom x y z Fx Fy Fz
C1 -1.038 3.525 1.926 0.1530 -0.0736 -0.1008
C2 -1.074 1.828 -0.223 0.0864 0.0940 0.1060
C3 -3.381 0.965 -0.974 -0.1074 -0.0889 -0.0036
C4 1.441 0.963 -1.484 -0.0220 -0.0149 0.0432
Cl5 1.380 2.070 -4.508 -0.0010 0.0086 -0.0476
C6 1.745 -1.907 -1.310 0.0480 -0.0178 -0.0268
Si7 1.729 -3.434 1.942 -0.0097 0.0519 -0.0009
H8 1.102 4.069 2.471 -0.0584 -0.0066 -0.0048
H9 -2.518 4.259 2.782 -0.0692 0.0303 0.0385
H10 -3.557 -1.184 -0.463 0.0052 0.0286 -0.0063
H11 -3.737 0.842 -2.960 -0.0028 0.0099 -0.0155
H12 -5.091 1.703 0.087 0.0244 0.0013 -0.0165
H13 3.134 1.817 -0.754 -0.0019 0.0080 0.0179
H14 0.375 -2.719 -2.554 -0.0133 -0.0099 -0.0064
H15 3.716 -2.552 -2.325 -0.0437 0.0191 0.0260
H16 -0.910 -3.295 3.072 0.0154 -0.0011 -0.0027
H17 3.677 -1.821 3.288 -0.0112 -0.0097 0.0022
H18 2.592 -5.932 1.803 0.0082 -0.0291 -0.0021